Effects of one substituent (calculated, gas phase, 298.15 K, from a machine-learned potential, ±0.6 kcal/mol)

Bond dissociation enthalpy

substituent       molecule                       product                                bond dissociation enthalpy (kcal/mol)
allyl             C=CCCc1cccc(NC(C)=O)c1         C=CCCc1cc[c]c(NC(C)=O)c1 + [H]         113.2
4-aminophenyl     CC(=O)Nc1cccc(Cc2ccc(N)cc2)c1  CC(=O)Nc1[c]ccc(Cc2ccc(N)cc2)c1 + [H]  113.6
methyl            CCc1cccc(NC(C)=O)c1            CCc1cc[c]c(NC(C)=O)c1 + [H]            113.2
H                 CC(=O)Nc1cccc(C)c1             CC(=O)Nc1[c]ccc(C)c1 + [H]             113.2
trifluoromethoxy  CC(=O)Nc1cccc(COC(F)(F)F)c1    CC(=O)Nc1[c]ccc(COC(F)(F)F)c1 + [H]    113.3
phenyl            CC(=O)Nc1cccc(Cc2ccccc2)c1     CC(=O)Nc1[c]ccc(Cc2ccccc2)c1 + [H]     113.3
amino             CC(=O)Nc1cccc(CN)c1            CC(=O)Nc1[c]ccc(CN)c1 + [H]            113.4
ethyl             CCCc1cccc(NC(C)=O)c1           CCCc1cc[c]c(NC(C)=O)c1 + [H]           113.2
trifluoromethyl   CC(=O)Nc1cccc(CC(F)(F)F)c1     CC(=O)Nc1[c]ccc(CC(F)(F)F)c1 + [H]     113.3

substituent        molecule                        product                                bond dissociation enthalpy (kcal/mol)
bromo              CC(Br)=C=O                      [CH3] + O=C=[C]Br                      91.5
carboxymethyl      CC(=C=O)CC(=O)O                 [CH3] + O=C=[C]CC(=O)O                 90.7
acetoxy            CC(=O)OC(C)=C=O                 CC(=O)O[C]=C=O + [CH3]                 87.7
oxiranyl           CC(=C=O)C1CO1                   [CH3] + O=C=[C]C1CO1                   90.0
dimethylphosphino  CC(=C=O)P(C)C                   [CH3] + CP(C)[C]=C=O                   78.2
hydroxymethyl      CC(=C=O)CO                      [CH3] + O=C=[C]CO                      90.7
isopropenyl        C=C(C)C(C)=C=O                  C=C(C)[C]=C=O + [CH3]                  86.3
propargyl          C#CCC(C)=C=O                    C#CC[C]=C=O + [CH3]                    91.8
H                  CC=C=O                          [CH3] + [CH]=C=O                       92.2
methylsulfonyl     CC(=C=O)S(C)(=O)=O              [CH3] + CS(=O)(=O)[C]=C=O              95.6
fluoromethyl       CC(=C=O)CF                      [CH3] + O=C=[C]CF                      91.4
mercapto           CC(S)=C=O                       [CH3] + O=C=[C]S                       80.0
dihydroxyboryl     CC(=C=O)B(O)O                   [CH3] + O=C=[C]B(O)O                   89.5
dimethylamino      CC(=C=O)N(C)C                   [CH3] + CN(C)[C]=C=O                   72.2
allyl              C=CCC(C)=C=O                    C=CC[C]=C=O + [CH3]                    90.2
nitro              CC(=C=O)[N+](=O)[O-]            [CH3] + O=C=[C][N+](=O)[O-]            102.6
methoxy            COC(C)=C=O                      CO[C]=C=O + [CH3]                      82.8
methoxymethyl      COCC(C)=C=O                     COC[C]=C=O + [CH3]                     91.1
fluoro             CC(F)=C=O                       [CH3] + O=C=[C]F                       94.0
methylsulfinyl     CC(=C=O)S(C)=O                  [CH3] + CS(=O)[C]=C=O                  85.8
chloromethyl       CC(=C=O)CCl                     [CH3] + O=C=[C]CCl                     92.2
phenyl             CC(=C=O)c1ccccc1                [CH3] + O=C=[C]c1ccccc1                84.7
isopropyl          CC(=C=O)C(C)C                   [CH3] + CC(C)[C]=C=O                   89.7
2-furyl            CC(=C=O)c1ccco1                 [CH3] + O=C=[C]c1ccco1                 79.1
4-methylphenyl     CC(=C=O)c1ccc(C)cc1             [CH3] + Cc1ccc([C]=C=O)cc1             83.7
benzyl             CC(=C=O)Cc1ccccc1               [CH3] + O=C=[C]Cc1ccccc1               90.8
amino              CC(N)=C=O                       [CH3] + N[C]=C=O                       75.2
chloro             CC(Cl)=C=O                      [CH3] + O=C=[C]Cl                      91.4
2-oxopropyl        CC(=O)CC(C)=C=O                 CC(=O)C[C]=C=O + [CH3]                 90.4
ethynyl            C#CC(C)=C=O                     C#C[C]=C=O + [CH3]                     82.4
tert-butyl         CC(=C=O)C(C)(C)C                [CH3] + CC(C)(C)[C]=C=O                89.5
methyl             CC(C)=C=O                       [CH3] + C[C]=C=O                       89.3
4-pyridyl          CC(=C=O)c1ccncc1                [CH3] + O=C=[C]c1ccncc1                88.5
trifluoromethoxy   CC(=C=O)OC(F)(F)F               [CH3] + O=C=[C]OC(F)(F)F               90.4
4-nitrophenyl      CC(=C=O)c1ccc([N+](=O)[O-])cc1  [CH3] + O=C=[C]c1ccc([N+](=O)[O-])cc1  87.3
hydroxy            CC(O)=C=O                       [CH3] + O=C=[C]O                       83.8
methylthio         CSC(C)=C=O                      CS[C]=C=O + [CH3]                      77.0
cyano              CC(=C=O)C#N                     [CH3] + N#C[C]=C=O                     89.4
cyclobutyl         CC(=C=O)C1CCC1                  [CH3] + O=C=[C]C1CCC1                  89.0
cyanomethyl        CC(=C=O)CC#N                    [CH3] + N#CC[C]=C=O                    93.1

Hydrogenation of the C=O bond with [H][H]

substituent  molecule                    product                    reaction enthalpy (kcal/mol)
methoxy      COCC(=O)C(O)OC(F)(F)F       COCC(O)C(O)OC(F)(F)F       -21.7
hydroxy      O=C(CO)C(O)OC(F)(F)F        OCC(O)C(O)OC(F)(F)F        -20.8
H            CC(=O)C(O)OC(F)(F)F         CC(O)C(O)OC(F)(F)F         -18.3
cyanomethyl  N#CCCC(=O)C(O)OC(F)(F)F     N#CCCC(O)C(O)OC(F)(F)F     -20.1
2-furyl      O=C(Cc1ccco1)C(O)OC(F)(F)F  OC(Cc1ccco1)C(O)OC(F)(F)F  -18.7
methyl       CCC(=O)C(O)OC(F)(F)F        CCC(O)C(O)OC(F)(F)F        -17.7